Conformers, computed (gas phase, atoms numbered as in the SMILES, hydrogens last, ±0.1 kcal/mol)

C#Cc1c[nH]c2cc(N(C)C)ccc12

| conformer | shape | energy above the lowest (kcal/mol) |
| --- | --- | --- |
| 1 | C7-C8-N9-C10 -156° | 0.00 |
| 2 | C7-C8-N9-C10 -174° | 0.75 |

N#Cc1cccc([C@H]2CO2)c1

| conformer | shape | energy above the lowest (kcal/mol) |
| --- | --- | --- |
| 1 | C6-C7-C8-C9 -51° | 0.00 |
| 2 | C6-C7-C8-C9 129° | 0.10 |

CO[C@H]1S[C@H]([N+](=O)[O-])[C@@H]2[C@H]3[C@H](CS)C[C@H](C)C[C@]3(CO)CC[C@@H]2S1

| conformer | shape | energy above the lowest (kcal/mol) |
| --- | --- | --- |
| 1 | C1-O2-C3-S4 69°; S4-C5-N6-O7 -159°; C10-C11-C12-S13 161°; C11-C12-S13-H35 -75°; C17-C18-C19-O20 -54°; O2 on C3 axial; N6 on C5 equatorial; C10 on C9 axial; C22 on C23 equatorial; C5 on C9 equatorial; C11 on C10 equatorial; C17 on C18 equatorial; C19 on C18 axial; S24 on C23 axial; C9 on C10 equatorial; C12 on C11 equatorial; C16 on C15 equatorial; C19 on C18 axial; C21 on C18 equatorial | 0.00 |
| 2 | C1-O2-C3-S4 165°; S4-C5-N6-O7 -150°; C10-C11-C12-S13 -69°; C11-C12-S13-H35 169°; C17-C18-C19-O20 -64° | 1.75 |
| 3 | C1-O2-C3-S4 156°; S4-C5-N6-O7 -64°; C10-C11-C12-S13 175°; C11-C12-S13-H35 -71°; C17-C18-C19-O20 -58° | 4.98 |
| 4 | C1-O2-C3-S4 -67°; S4-C5-N6-O7 -62°; C10-C11-C12-S13 173°; C11-C12-S13-H35 75°; C17-C18-C19-O20 -52° | 5.30 |

CO[C@H]1S[C@H]([N+](=O)[O-])[C@@H]2[C@H]3[C@@H](CS)C[C@@H](C)C[C@]3(CO)CC[C@@H]2S1

| conformer | shape | energy above the lowest (kcal/mol) |
| --- | --- | --- |
| 1 | C1-O2-C3-S4 165°; S4-C5-N6-O7 -120°; C10-C11-C12-S13 -175°; C11-C12-S13-H35 64°; C17-C18-C19-O20 174° | 0.00 |
| 2 | C1-O2-C3-S4 -72°; S4-C5-N6-O7 -74°; C10-C11-C12-S13 -179°; C11-C12-S13-H35 165°; C17-C18-C19-O20 -70° | 0.32 |
| 3 | C1-O2-C3-S4 165°; S4-C5-N6-O7 -130°; C10-C11-C12-S13 -174°; C11-C12-S13-H35 167°; C17-C18-C19-O20 175° | 0.37 |
| 4 | C1-O2-C3-S4 67°; S4-C5-N6-O7 54°; C10-C11-C12-S13 -67°; C11-C12-S13-H35 84°; C17-C18-C19-O20 67° | 1.41 |
| 5 | C1-O2-C3-S4 155°; S4-C5-N6-O7 -10°; C10-C11-C12-S13 -168°; C11-C12-S13-H35 -70°; C17-C18-C19-O20 -72° | 3.23 |